Deprotonation enthalpies (calculated, isolated molecules, 298.15 K, ±0.5 kcal/mol)

COC(N)C(=O)OCc1ccccc1:

ion formed: atom; deprotonation enthalpy (kcal/mol)
- CO[C-](N)C(=O)OCc1ccccc1: C; 370.3
- COC([NH-])C(=O)OCc1ccccc1: N; 375.6

COCOC(=O)C(N)Br:

- COCOC(=O)[C-](N)Br: C; 362.2

COCOC(=O)C(N)C(=O)OC:

- COCOC(=O)[C-](N)C(=O)OC: C; 345.4
- COCOC(=O)C([NH-])C(=O)OC: N; 376.3